## Computed binding of pairs of molecules (isolated molecules, best geometry found, against the relaxed molecules far apart, ±0.1 kcal/mol)

{"pair": "C#CCC with Nc1ccccc1", "energy_gained_on_contact_kcal_per_mol": 5.1}